Calculated positions (Å), relaxed molecules. Atoms in the order of the SMILES, hydrogens last

atom x y z
C1 -1.89 1.23 -0.54
C2 -0.72 1.37 0.43
C3 -0.07 2.75 0.31
C4 -1.17 1.14 1.87
C5 -1.84 -0.18 2.09
O6 -2.92 -0.37 2.56
O7 -1.15 -1.30 1.57
C8 0.16 -1.51 1.88
O9 0.73 -0.94 2.76
C10 0.77 -2.51 0.94
C11 1.07 -1.81 -0.37
C12 0.14 -1.82 -1.41
C13 0.37 -1.09 -2.56
C14 1.53 -0.33 -2.67
Cl15 1.81 0.60 -4.10
C16 2.47 -0.32 -1.65
C17 2.23 -1.06 -0.50
H18 -2.33 0.24 -0.50
H19 -2.67 1.96 -0.31
H20 -1.56 1.41 -1.57
H21 0.03 0.62 0.17
H22 0.27 2.92 -0.71
H23 -0.79 3.53 0.56
H24 0.78 2.84 0.98
H25 -0.31 1.21 2.54
H26 -1.90 1.90 2.17
H27 0.07 -3.33 0.78
H28 1.67 -2.89 1.40
H29 -0.77 -2.39 -1.31
H30 -0.35 -1.09 -3.37
H31 3.37 0.27 -1.76
H32 2.95 -1.04 0.31

Bonds of each atom but hydrogen, with their lengths:
C1: C2 1.53, H18 1.08, H19 1.09, H20 1.10
C2: C1 1.53, C3 1.53, C4 1.53, H21 1.09
C3: C2 1.53, H22 1.09, H23 1.09, H24 1.09
C4: C2 1.53, C5 1.50, H25 1.09, H26 1.10
C5: C4 1.50, O6 1.19, O7 1.41
O6: C5 1.19
O7: C5 1.41, C8 1.36
C8: O7 1.36, O9 1.19, C10 1.50
O9: C8 1.19
C10: C8 1.50, C11 1.52, H27 1.09, H28 1.08
C11: C10 1.52, C12 1.40, C17 1.39
C12: C11 1.40, C13 1.38, H29 1.08
C13: C12 1.38, C14 1.39, H30 1.08
C14: C13 1.39, Cl15 1.73, C16 1.39
Cl15: C14 1.73
C16: C14 1.39, C17 1.39, H31 1.08
C17: C11 1.39, C16 1.39, H32 1.08

Double bonds: C5=O6, C8=O9
Aromatic bonds: C11:C12, C11:C17, C12:C13, C13:C14, C14:C16, C16:C17

SMILES: CC(C)CC(=O)OC(=O)Cc1ccc(Cl)cc1


atom x y z
C1 0.96 0.69 1.50
C2 0.44 -0.19 0.63
C3 0.29 -1.64 1.00
N4 0.05 0.15 -0.67
C5 0.15 1.55 -1.02
C6 -1.16 -0.47 -1.17
H7 1.07 1.74 1.30
H8 1.32 0.33 2.46
H9 -0.76 -1.93 1.09
H10 0.77 -1.82 1.95
H11 0.75 -2.28 0.24
H12 1.17 1.90 -0.86
H13 -0.53 2.18 -0.42
H14 -0.09 1.67 -2.07
H15 -1.26 -0.23 -2.23
H16 -1.12 -1.55 -1.08
H17 -2.06 -0.11 -0.65

Bonds of each atom but hydrogen, with their lengths:
C1: C2 1.34, H7 1.07, H8 1.09
C2: C1 1.34, C3 1.50, N4 1.40
C3: C2 1.50, H9 1.09, H10 1.08, H11 1.09
N4: C2 1.40, C5 1.45, C6 1.45
C5: N4 1.45, H12 1.09, H13 1.10, H14 1.08
C6: N4 1.45, H15 1.09, H16 1.08, H17 1.10

Double bond: C1=C2

SMILES: C=C(C)N(C)C